Vibrations, calculated (gas phase, harmonic):

NC(=O)CCC(=O)C(F)F, C5H7F2NO2:

Vibrational wavenumbers, cm⁻¹: 40, 48, 60, 99, 182, 246, 252, 279, 310, 387, 461, 496, 534, 558, 615, 633, 755, 779, 839, 945, 1006, 1034, 1092, 1106, 1140, 1189, 1230, 1239, 1310, 1375, 1388, 1427, 1432, 1465, 1474, 1634, 1758, 1804, 3059, 3068, 3107, 3110, 3132, 3610, 3747
Zero-point energy: 79.3 kcal/mol
Entropy at 298.15 K (vibrations below 60 cm^-1 counted as 60): 427.2 J/(mol K)
Rotational constants (GHz): 2.636, 0.720, 0.711

NC(=O)CCC(=O)C1CC1, C7H11NO2:

Vibrational wavenumbers, cm⁻¹: 30, 46, 66, 135, 179, 221, 269, 300, 370, 434, 481, 540, 572, 617, 642, 759, 771, 810, 818, 840, 887, 910, 961, 1001, 1043, 1061, 1097, 1104, 1116, 1128, 1148, 1197, 1218, 1225, 1243, 1336, 1371, 1412, 1437, 1456, 1463, 1485, 1501, 1633, 1745, 1765, 3032, 3068, 3081, 3139, 3154, 3156, 3193, 3247, 3260, 3567, 3706
Zero-point energy: 110.7 kcal/mol
Entropy at 298.15 K (vibrations below 60 cm^-1 counted as 60): 421.5 J/(mol K)
Rotational constants (GHz): 3.084, 0.674, 0.643

NC(=O)CCC(=O)CC(=O)O, C6H9NO4:

Vibrational wavenumbers, cm⁻¹: 31, 38, 48, 70, 94, 148, 224, 274, 284, 323, 407, 458, 493, 494, 521, 592, 617, 634, 661, 738, 776, 809, 875, 924, 977, 1006, 1064, 1102, 1156, 1160, 1216, 1227, 1249, 1301, 1310, 1398, 1408, 1428, 1451, 1462, 1469, 1633, 1759, 1778, 1811, 3057, 3065, 3076, 3104, 3129, 3132, 3607, 3743, 3766
Zero-point energy: 98.0 kcal/mol
Entropy at 298.15 K (vibrations below 60 cm^-1 counted as 60): 454.8 J/(mol K)
Rotational constants (GHz): 2.448, 0.544, 0.523